**Bond lengths and angles of CC(=O)c1nc(C=O)co1, calculated (isolated molecules, atoms numbered as in the SMILES, hydrogens last)**

{"bond": "C1-C2", "length_angstrom": 1.499}
{"bond": "C2=O3", "length_angstrom": 1.209}
{"bond": "C2-C4", "length_angstrom": 1.488}
{"bond": "C4:N5", "length_angstrom": 1.295}
{"bond": "N5:C6", "length_angstrom": 1.385}
{"bond": "C6-C7", "length_angstrom": 1.468}
{"bond": "C7=O8", "length_angstrom": 1.210}
{"bond": "C6:C9", "length_angstrom": 1.360}
{"bond": "C9:O10", "length_angstrom": 1.349}
{"bond": "O10:C4", "length_angstrom": 1.356}
{"bond": "C1-H11", "length_angstrom": 1.089}
{"bond": "C1-H12", "length_angstrom": 1.085}
{"bond": "C1-H13", "length_angstrom": 1.089}
{"bond": "C7-H14", "length_angstrom": 1.100}
{"bond": "C9-H15", "length_angstrom": 1.073}

{"angle": "C1-C2-O3", "value_degrees": 124.4}
{"angle": "C1-C2-C4", "value_degrees": 115.6}
{"angle": "O3-C2-C4", "value_degrees": 120.0}
{"angle": "C2-C4-N5", "value_degrees": 127.4}
{"angle": "C2-C4-O10", "value_degrees": 118.4}
{"angle": "N5-C4-O10", "value_degrees": 114.2}
{"angle": "C4-N5-C6", "value_degrees": 104.3}
{"angle": "N5-C6-C7", "value_degrees": 122.4}
{"angle": "N5-C6-C9", "value_degrees": 108.7}
{"angle": "C7-C6-C9", "value_degrees": 129.0}
{"angle": "C6-C7-O8", "value_degrees": 123.1}
{"angle": "C6-C9-O10", "value_degrees": 108.3}
{"angle": "C9-O10-C4", "value_degrees": 104.6}